Bonds broken and formed, computed (gas phase, 298.15 K, bond dissociation enthalpies in kJ/mol, from a machine-learned potential, ±2 kJ/mol)

NC(=O)C(CO)C(=O)NCCO + O -> OO + CC(C(N)=O)C(=O)NCCO; broken O-C in NC(=O)C(CO)C(=O)NCCO 415.9, O-H in O 496.4; formed O-O in OO 209.5, C-H in CC(C(N)=O)C(=O)NCCO 423.0; ΔH 912.3 - 632.5 = 279.8 kJ/mol

N#Cc1ccc(C=COP(=O)(O)O)cc1 + S -> N#Cc1ccc(C=CS)cc1 + O=P(O)(O)O; broken C-O in N#Cc1ccc(C=COP(=O)(O)O)cc1 436.4, S-H in S 380.5; formed C-S in N#Cc1ccc(C=CS)cc1 362.8, O-H in O=P(O)(O)O 479.8; ΔH 816.9 - 842.6 = -25.7 kJ/mol

COC(=O)CC(C)C[N+](=O)[O-] + Br -> COC(=O)CC(C)Br + C[N+](=O)[O-]; broken C-C in COC(=O)CC(C)C[N+](=O)[O-] 378.4, Br-H in Br 364.7; formed C-Br in COC(=O)CC(C)Br 296.7, C-H in C[N+](=O)[O-] 422.7; ΔH 743.1 - 719.4 = 23.7 kJ/mol